# Proton affinities, computed (isolated molecules, 298.15 K, ±1.9 kJ/mol)

## Oc1ccc(F)nn1

ion formed	atom	proton affinity (kJ/mol)
Oc1ccc(F)n[nH+]1	N	875
Oc1ccc(F)[nH+]n1	N	874
[OH2+]c1ccc(F)nn1	O	680

## O=CCC(=O)OCS

ion formed	atom	proton affinity (kJ/mol)
O=CCC(=[OH+])OCS	O	845
O=CCC(=O)OC[SH2+]	S	800